Geometry (computed, gas phase, Å, at the energy minimum)

33
C9H14BN3O5S
C 0.758 0.399 2.270
C 1.425 2.815 1.262
C 0.819 1.897 0.246
H 1.359 2.000 -0.697
N 2.468 4.520 2.680
C -0.458 -0.625 -2.421
S 1.807 4.458 1.135
C 0.457 -0.490 -1.454
C 1.820 2.420 2.516
C 1.047 0.459 0.778
H -1.174 -3.369 0.483
O -2.086 -1.802 -1.095
H 2.108 0.220 0.635
H 0.849 -0.613 2.648
N 2.400 3.382 3.282
O 0.484 -1.894 0.539
C 0.216 -0.580 0.029
N -0.556 2.301 -0.021
H -0.971 1.718 -0.736
O -1.630 -3.919 -0.163
O -2.333 -3.746 -2.419
O 1.685 1.185 3.024
H -2.503 -0.066 -2.059
H -2.214 -4.695 -2.387
C -1.911 -0.969 -2.225
B -2.012 -3.164 -1.227
H -2.295 -1.452 -3.123
H -1.127 2.245 0.812
H 1.320 -2.196 0.174
H -0.139 -0.497 -3.448
H -0.255 0.765 2.473
H -0.838 -0.425 0.243
H 1.481 -0.283 -1.752
SMILES: N[C@H]1c2snnc2OC[C@H]1[C@H](O)/C=C\COB(O)O

33
C9H14BN3O5S
H -1.817 -0.360 2.185
O 1.601 0.633 1.351
C 0.507 -0.093 0.789
H 0.360 -0.938 1.465
B -2.265 3.601 1.093
C -0.734 0.744 0.774
C -0.183 -1.628 -1.068
O -2.380 4.718 0.327
H -0.120 -2.537 -0.458
C 1.264 -2.318 -2.710
H -1.245 2.828 2.579
C 2.348 -2.025 -1.922
S 3.697 -2.677 -2.707
O -0.011 -1.986 -2.439
N 1.531 -2.996 -3.857
H 0.844 0.221 -1.308
O -1.428 3.672 2.166
H -0.727 1.601 0.106
O -2.983 2.485 0.727
C 0.858 -0.619 -0.603
H -1.190 -1.228 -0.995
H 2.664 -1.550 1.332
H -3.024 4.600 -0.371
C -3.044 1.347 1.557
C 2.276 -1.243 -0.647
N 2.787 -3.255 -3.996
H -3.895 0.754 1.220
C -1.805 0.503 1.527
H 2.996 -0.426 -0.684
H -3.257 1.639 2.591
H 1.646 1.496 0.930
H 2.057 -2.883 0.575
N 2.669 -2.084 0.473
SMILES: N[C@H]1c2snnc2OC[C@H]1[C@@H](O)/C=C/COB(O)O

33
C9H14BN3O5S
O -0.073 -3.014 -0.981
H -1.522 1.415 1.706
N -0.595 5.137 1.786
H -2.356 2.438 -1.387
C -0.471 2.276 -0.602
O -0.227 2.903 2.310
H 1.578 -2.804 1.706
H -0.258 -4.051 0.805
C -0.625 3.618 0.041
H -1.641 0.995 -1.656
S -0.915 5.130 -0.665
C -0.446 1.582 1.801
C 0.211 1.376 0.444
C 1.041 -0.937 0.924
H -0.038 0.914 2.555
H 0.433 -1.104 -1.566
N -1.778 1.723 -0.965
N -0.828 5.943 0.809
C -0.236 -3.025 0.445
O 0.535 -0.177 -1.317
C -0.484 3.841 1.387
O 1.333 -4.896 -0.814
B 0.752 -3.919 -1.578
H -0.888 -0.431 0.156
H 1.901 -5.501 -1.288
H 1.262 1.676 0.510
H 1.510 -4.365 -3.346
H 1.900 -0.449 1.373
H 0.194 2.360 -1.464
C 0.867 -2.249 1.109
O 0.921 -3.745 -2.921
C 0.149 -0.091 0.053
H -1.207 -2.570 0.631
SMILES: N[C@H]1c2snnc2OC[C@H]1[C@@H](O)/C=C\COB(O)O